# Computed electron affinities of radicals (isolated molecules, 298.15 K, ±2 kJ/mol)

radical	anion	electron affinity (kJ/mol)
C=CN(OC=CF)C1CCC1[S]	C=CN(OC=CF)C1CCC1[S-]	239